## Enthalpies of homolysis, computed (isolated molecules, 298.15 K, ±1.9 kJ/mol)

### ON=CCOC(F)(F)F

bond	radicals formed	enthalpy of homolysis (kJ/mol)
N-O	[OH] + [N]=CCOC(F)(F)F	266.5
C-O	[CH2]C=NO + [O]C(F)(F)F	343.5
C-H	ON=C[CH]OC(F)(F)F + [H]	357.5
O-H	[O]N=CCOC(F)(F)F + [H]	359.3
C-C	[CH]=NO + [CH2]OC(F)(F)F	400.6
C-O	[O]CC=NO + F[C](F)F	435.8
C-H	ON=[C]COC(F)(F)F + [H]	448.3
C-F	ON=CCO[C](F)F + [F]	536.1

### COC(=O)C1=CC1

bond	radicals formed	enthalpy of homolysis (kJ/mol)
C-O	[CH3] + [O]C(=O)C1=CC1	367.6
C-O	C[O] + O=[C]C1=CC1	389.1
C-H	COC(=O)C1=C[CH]1 + [H]	396.9
C-H	[CH2]OC(=O)C1=CC1 + [H]	414.7
C-C	CO[C]=O + [C]1=CC1	423.8
C-H	COC(=O)C1=[C]C1 + [H]	459.6